Bond strengths (computed, isolated molecules, 298.15 K, ±0.5 kcal/mol)

**CCCC(C)(C)C#N**

| bond | radicals formed | bond dissociation enthalpy (kcal/mol) |
| --- | --- | --- |
| C-C | CCC[C](C)C + [C]#N | 118.6 |
| C-H | [CH2]C(C)(C#N)CCC + hydrogen atom, [H] | 103.6 |
| C-H | [CH2]CCC(C)(C)C#N + hydrogen atom, [H] | 101.6 |
| C-H | CC[CH]C(C)(C)C#N + hydrogen atom, [H] | 100.1 |
| C-H | C[CH]CC(C)(C)C#N + hydrogen atom, [H] | 98.5 |
| C-C | ethyl radical, [CH2]C + [CH2]C(C)(C)C#N | 90.5 |
| C-C | methyl radical, [CH3] + [CH2]CC(C)(C)C#N | 89.3 |
| C-C | CCC[C](C)C#N + methyl radical, [CH3] | 79.8 |
| C-C | [CH2]CC + C[C](C)C#N | 79.3 |

**C#CC(C)(C)CC(C)(C)C**

| bond | radicals formed | bond dissociation enthalpy (kcal/mol) |
| --- | --- | --- |
| C-H | [C]#CC(C)(C)CC(C)(C)C + hydrogen atom, [H] | 132.4 |
| C-C | [C]#C + C[C](C)CC(C)(C)C | 117.7 |
| C-H | C#CC([CH2])(C)CC(C)(C)C + hydrogen atom, [H] | 103.2 |
| C-H | C#CC(C)(C)CC([CH2])(C)C + hydrogen atom, [H] | 102.7 |
| C-H | C#CC(C)(C)[CH]C(C)(C)C + hydrogen atom, [H] | 98.7 |
| C-C | C#CC([CH2])(C)C + tert-butyl radical, C[C](C)C | 83.0 |
| C-C | C#CC(C)(C)C[C](C)C + methyl radical, [CH3] | 82.6 |
| C-C | C#C[C](C)CC(C)(C)C + methyl radical, [CH3] | 72.3 |
| C-C | C#C[C](C)C + [CH2]C(C)(C)C | 71.6 |

**COc1cncc(F)c1**

| bond | radicals formed | bond dissociation enthalpy (kcal/mol) |
| --- | --- | --- |
| C-F | COc1c[c]cnc1 + fluorine atom, [F] | 125.1 |
| C-H | COc1[c]c(F)cnc1 + hydrogen atom, [H] | 115.1 |
| C-H | COc1cn[c]c(F)c1 + hydrogen atom, [H] | 108.9 |
| C-H | COc1[c]ncc(F)c1 + hydrogen atom, [H] | 106.7 |
| C-O | methoxy radical, C[O] + Fc1c[c]cnc1 | 101.6 |
| C-H | [CH2]Oc1cncc(F)c1 + hydrogen atom, [H] | 98.2 |
| C-O | methyl radical, [CH3] + [O]c1cncc(F)c1 | 66.2 |

**C#CC(CC1CC1)C(=O)NCC(=O)OC**

| bond | radicals formed | bond dissociation enthalpy (kcal/mol) |
| --- | --- | --- |
| C-H | [C]#CC(CC1CC1)C(=O)NCC(=O)OC + hydrogen atom, [H] | 133.3 |
| C-C | [C]#C + COC(=O)CNC(=O)[CH]CC1CC1 | 119.6 |
| N-H | C#CC(CC1CC1)C(=O)[N]CC(=O)OC + hydrogen atom, [H] | 112.8 |
| C-H | C#CC(CC1[CH]C1)C(=O)NCC(=O)OC + hydrogen atom, [H] | 109.0 |
| C-H | C#CC(C[C]1CC1)C(=O)NCC(=O)OC + hydrogen atom, [H] | 106.7 |
| C-O | C#CC(CC1CC1)C(=O)NC[C]=O + methoxy radical, C[O] | 101.1 |
| C-C | C#CC([CH2])C(=O)NCC(=O)OC + [CH]1CC1 | 100.8 |
| C-N | C#CC([C]=O)CC1CC1 + COC(=O)C[NH] | 100.5 |
| C-H | C#CC(CC1CC1)C(=O)NCC(=O)O[CH2] + hydrogen atom, [H] | 99.8 |
| C-H | C#CC([CH]C1CC1)C(=O)NCC(=O)OC + hydrogen atom, [H] | 99.1 |
| C-N | C#CC(CC1CC1)C([NH])=O + [CH2]C(=O)OC | 95.4 |
| C-O | C#CC(CC1CC1)C(=O)NCC([O])=O + methyl radical, [CH3] | 89.1 |
| C-C | C#CC(CC1CC1)C(=O)N[CH2] + CO[C]=O | 86.7 |
| C-H | C#C[C](CC1CC1)C(=O)NCC(=O)OC + hydrogen atom, [H] | 85.1 |
| C-H | C#CC(CC1CC1)C(=O)N[CH]C(=O)OC + hydrogen atom, [H] | 84.0 |
| C-C | C#C[CH]CC1CC1 + COC(=O)CN[C]=O | 78.0 |
| C-C | C#C[CH]C(=O)NCC(=O)OC + [CH2]C1CC1 | 73.6 |

**O=[N+]([O-])c1ccc2c(F)c[nH]c2c1**

| bond | radicals formed | bond dissociation enthalpy (kcal/mol) |
| --- | --- | --- |
| C-F | O=[N+]([O-])c1ccc2[c]c[nH]c2c1 + fluorine atom, [F] | 127.2 |
| C-H | O=[N+]([O-])c1ccc2c(F)[c][nH]c2c1 + hydrogen atom, [H] | 121.5 |
| C-H | O=[N+]([O-])c1[c]c2[nH]cc(F)c2cc1 + hydrogen atom, [H] | 116.6 |
| C-H | O=[N+]([O-])c1[c]cc2c(F)c[nH]c2c1 + hydrogen atom, [H] | 115.9 |
| C-H | O=[N+]([O-])c1c[c]c2c(F)c[nH]c2c1 + hydrogen atom, [H] | 114.8 |
| N-H | O=[N+]([O-])c1ccc2c(c1)[N]C=C2F + hydrogen atom, [H] | 90.3 |
| C-N | O=[N+][O-] + Fc1c[nH]c2c[c]ccc12 | 74.8 |

**CC(NO)c1cnc[nH]1**

| bond | radicals formed | bond dissociation enthalpy (kcal/mol) |
| --- | --- | --- |
| C-H | CC(NO)c1[c]nc[nH]1 + hydrogen atom, [H] | 116.9 |
| C-H | CC(NO)c1cn[c][nH]1 + hydrogen atom, [H] | 116.5 |
| C-C | C[CH]NO + [c]1cnc[nH]1 | 108.0 |
| C-H | [CH2]C(NO)c1cnc[nH]1 + hydrogen atom, [H] | 102.8 |
| N-H | CC(NO)C1=CN=C[N]1 + hydrogen atom, [H] | 95.3 |
| C-H | C[C](NO)c1cnc[nH]1 + hydrogen atom, [H] | 86.2 |
| N-H | CC([N]O)c1cnc[nH]1 + hydrogen atom, [H] | 82.8 |
| C-C | methyl radical, [CH3] + ON[CH]c1cnc[nH]1 | 77.4 |
| O-H | CC(N[O])c1cnc[nH]1 + hydrogen atom, [H] | 75.2 |
| N-O | CC([NH])c1cnc[nH]1 + hydroxyl radical, [OH] | 64.5 |
| C-N | C[CH]c1cnc[nH]1 + [NH]O | 59.2 |